Calculated conformers (isolated molecules, atoms numbered as in the SMILES, hydrogens last, ±0.1 kcal/mol)

**Cc1ccc(C[C@@H](O)[C@@H](O)C2CC2)cc1**

| conformer | shape | ΔE (kcal/mol) |
| --- | --- | --- |
| 1 | C4-C5-C6-C7 -96°; C5-C6-C7-O8 56°; C6-C7-O8-H24 -47°; C6-C7-C9-O10 -64°; C7-C9-O10-H26 -47°; hydrogen bond O10-H···O8 2.20 Å | 0.00 |
| 2 | C4-C5-C6-C7 73°; C5-C6-C7-O8 -65°; C6-C7-O8-H24 92°; C6-C7-C9-O10 -76°; C7-C9-O10-H26 71°; hydrogen bond O8-H···O10 2.14 Å | 1.20 |
| 3 | C4-C5-C6-C7 81°; C5-C6-C7-O8 59°; C6-C7-O8-H24 -50°; C6-C7-C9-O10 55°; C7-C9-O10-H26 163° | 1.34 |
| 4 | C4-C5-C6-C7 70°; C5-C6-C7-O8 -62°; C6-C7-O8-H24 92°; C6-C7-C9-O10 -73°; C7-C9-O10-H26 62°; hydrogen bond O8-H···O10 2.21 Å | 1.95 |
| 5 | C4-C5-C6-C7 -62°; C5-C6-C7-O8 170°; C6-C7-O8-H24 168°; C6-C7-C9-O10 -179°; C7-C9-O10-H26 -69°; hydrogen bond O8-H···O10 2.24 Å | 2.14 |

**Cc1ccc(C[C@@H](O)[C@@H](O)C2CCC2)cc1**

| conformer | shape | ΔE (kcal/mol) |
| --- | --- | --- |
| 1 | C4-C5-C6-C7 78°; C5-C6-C7-O8 56°; C6-C7-O8-H25 -47°; C6-C7-C9-O10 -66°; C7-C9-O10-H27 -47°; hydrogen bond O10-H···O8 2.17 Å | 0.00 |
| 2 | C4-C5-C6-C7 72°; C5-C6-C7-O8 -64°; C6-C7-O8-H25 93°; C6-C7-C9-O10 -75°; C7-C9-O10-H27 69°; hydrogen bond O8-H···O10 2.15 Å | 0.19 |
| 3 | C4-C5-C6-C7 89°; C5-C6-C7-O8 -61°; C6-C7-O8-H25 50°; C6-C7-C9-O10 53°; C7-C9-O10-H27 166° | 0.79 |
| 4 | C4-C5-C6-C7 122°; C5-C6-C7-O8 171°; C6-C7-O8-H25 175°; C6-C7-C9-O10 177°; C7-C9-O10-H27 169°; hydrogen bond O8-H···O10 2.25 Å | 0.84 |
| 5 | C4-C5-C6-C7 113°; C5-C6-C7-O8 177°; C6-C7-O8-H25 173°; C6-C7-C9-O10 -179°; C7-C9-O10-H27 -180°; hydrogen bond O8-H···O10 2.22 Å | 1.31 |

**Cc1ccc(C[C@@H](O)[C@H](O)C2CCC2)cc1**

| conformer | shape | ΔE (kcal/mol) |
| --- | --- | --- |
| 1 | C4-C5-C6-C7 83°; C5-C6-C7-O8 58°; C6-C7-O8-H25 -59°; C6-C7-C9-O10 -176°; C7-C9-O10-H27 44°; hydrogen bond O10-H···O8 2.14 Å | 0.00 |
| 2 | C4-C5-C6-C7 79°; C5-C6-C7-O8 -69°; C6-C7-O8-H25 96°; C6-C7-C9-O10 -83°; C7-C9-O10-H27 73°; hydrogen bond O8-H···O10 2.07 Å | 0.49 |
| 3 | C4-C5-C6-C7 -75°; C5-C6-C7-O8 173°; C6-C7-O8-H25 77°; C6-C7-C9-O10 -66°; C7-C9-O10-H27 -167°; hydrogen bond O8-H···O10 2.23 Å | 0.66 |
| 4 | C4-C5-C6-C7 103°; C5-C6-C7-O8 173°; C6-C7-O8-H25 78°; C6-C7-C9-O10 -67°; C7-C9-O10-H27 -166°; hydrogen bond O8-H···O10 2.22 Å | 0.68 |
| 5 | C4-C5-C6-C7 -99°; C5-C6-C7-O8 57°; C6-C7-O8-H25 -56°; C6-C7-C9-O10 -180°; C7-C9-O10-H27 46°; hydrogen bond O10-H···O8 2.18 Å | 0.71 |

**Cc1ccc(C[C@@H](O)[C@@H](O)F)cc1**

| conformer | shape | ΔE (kcal/mol) |
| --- | --- | --- |
| 1 | C4-C5-C6-C7 100°; C5-C6-C7-O8 177°; C6-C7-O8-H22 55°; C6-C7-C9-O10 -176°; C7-C9-O10-H24 37°; hydrogen bond O10-H···O8 2.17 Å | 0.00 |
| 2 | C4-C5-C6-C7 81°; C5-C6-C7-O8 61°; C6-C7-O8-H22 -54°; C6-C7-C9-O10 -171°; C7-C9-O10-H24 40°; hydrogen bond O10-H···O8 2.10 Å | 0.92 |
| 3 | C4-C5-C6-C7 -101°; C5-C6-C7-O8 65°; C6-C7-O8-H22 53°; C6-C7-C9-O10 -176°; C7-C9-O10-H24 37°; hydrogen bond O10-H···O8 2.17 Å | 1.39 |
| 4 | C4-C5-C6-C7 -98°; C5-C6-C7-O8 -45°; C6-C7-O8-H22 49°; C6-C7-C9-O10 -178°; C7-C9-O10-H24 39°; hydrogen bond O10-H···O8 2.16 Å | 1.73 |
| 5 | C4-C5-C6-C7 73°; C5-C6-C7-O8 -69°; C6-C7-O8-H22 176°; C6-C7-C9-O10 65°; C7-C9-O10-H24 -169° | 1.82 |

**Cc1ccc(C[C@@H](O)[C@H](O)[Si](C)(C)C)cc1**

| conformer | shape | ΔE (kcal/mol) |
| --- | --- | --- |
| 1 | C4-C5-C6-C7 -98°; C5-C6-C7-O8 -69°; C6-C7-O8-H25 95°; C6-C7-C9-O10 -81°; C7-C9-O10-H27 72°; hydrogen bond O8-H···O10 2.09 Å | 0.00 |
| 2 | C4-C5-C6-C7 -97°; C5-C6-C7-O8 56°; C6-C7-O8-H25 -46°; C6-C7-C9-O10 -58°; C7-C9-O10-H27 -57° | 0.01 |
| 3 | C4-C5-C6-C7 -95°; C5-C6-C7-O8 57°; C6-C7-O8-H25 -59°; C6-C7-C9-O10 -177°; C7-C9-O10-H27 44°; hydrogen bond O10-H···O8 2.15 Å | 0.05 |
| 4 | C4-C5-C6-C7 82°; C5-C6-C7-O8 59°; C6-C7-O8-H25 -61°; C6-C7-C9-O10 -177°; C7-C9-O10-H27 45°; hydrogen bond O10-H···O8 2.16 Å | 0.06 |
| 5 | C4-C5-C6-C7 98°; C5-C6-C7-O8 172°; C6-C7-O8-H25 75°; C6-C7-C9-O10 -61°; C7-C9-O10-H27 -171° | 1.35 |

**N#C[C@@H](O)[C@@H](O)CBr**

| conformer | shape | ΔE (kcal/mol) |
| --- | --- | --- |
| 1 | C2-C3-O4-H10 76°; C2-C3-C5-O6 -69°; C3-C5-O6-H12 180°; C3-C5-C7-Br8 178°; hydrogen bond O4-H···O6 2.20 Å | 0.00 |
| 2 | C2-C3-O4-H10 76°; C2-C3-C5-O6 -65°; C3-C5-O6-H12 69°; C3-C5-C7-Br8 63°; hydrogen bond O4-H···O6 2.29 Å | 0.06 |
| 3 | C2-C3-O4-H10 59°; C2-C3-C5-O6 -175°; C3-C5-O6-H12 44°; C3-C5-C7-Br8 -61°; hydrogen bond O6-H···O4 2.25 Å | 0.83 |
| 4 | C2-C3-O4-H10 -54°; C2-C3-C5-O6 -63°; C3-C5-O6-H12 -48°; C3-C5-C7-Br8 64° | 0.91 |
| 5 | C2-C3-O4-H10 72°; C2-C3-C5-O6 -67°; C3-C5-O6-H12 -160°; C3-C5-C7-Br8 65° | 1.11 |